Calculated reaction thermochemistry (isolated molecules, 298.15 K, machine-learned potential, ±0.7 kcal/mol)

reaction: type | reaction enthalpy (kcal/mol)
C#CCC(=O)OC(C)C + [H][H] → C=CCC(=O)OC(C)C: hydrogenation of the C#C bond to C=C | -42.3
C#CCC(=O)OC(C)C + C → C#CCC(=O)OCC + CC: exchange of groups with methane | 6.5
C#CCC(=O)OC(C)C + O → C#CCC(=O)O + CC(C)O: hydrolysis of the C(=O)-O bond | 4.7
C#CCC(=O)OC(C)C + ClCl → C#CCC(=O)OC(C)CCl + Cl: chlorination of a saturated carbon | -27.0
C#CCC(=O)OC(C)Cc1ccncc1 + ClCl → C#CCC(=O)OC(CCl)Cc1ccncc1 + Cl: chlorination of a saturated carbon | -27.2
C#CCC(=O)OC(C)Cc1ccncc1 + C → C#CCC(=O)OCCc1ccncc1 + CC: exchange of groups with methane | 6.9
C#CCC(=O)OC(C)Cc1ccncc1 + ClCl → C#CCC(=O)OC(C)Cc1ccnc(Cl)c1 + Cl: chlorination of the aromatic ring | -31.6
C#CCC(=O)OC(C)Cc1ccncc1 + O[N+](=O)[O-] → C#CCC(=O)OC(C)Cc1ccnc([N+](=O)[O-])c1 + O: nitration of the aromatic ring with nitric acid | -29.2
C#CCC(C)OC(=O)CC=O + O → C#CCC(C)O + O=CCC(=O)O: hydrolysis of the C(=O)-O bond | 3.2
C#CCC(C)OC(=O)CC=O + [H][H] → C#CCC(C)OC(=O)CCO: hydrogenation of the C=O bond | -21.1
C#CCC(C)OC(=O)CC=O + C → C#CCC(C)OC(C)=O + CC=O: exchange of groups with methane | -0.2
C#CCC(C)OC(=O)CC=O + ClCl → C#CCC(C)OC(=O)C(Cl)C=O + Cl: chlorination of a saturated carbon | -23.5
C#CCC(C)OC(=O)COC(C)=O + ClCl → C#CCC(C)OC(=O)C(Cl)OC(C)=O + Cl: chlorination of a saturated carbon | -25.2
C#CCC(C)OC(=O)COC(C)=O + C → C#CC + CC(=O)OCC(=O)OC(C)C: exchange of groups with methane | 1.3
C#CCC(C)OC(=O)COC(C)=O + ClCl → C#CCC(C)(Cl)OC(=O)COC(C)=O + Cl: chlorination of a saturated carbon | -28.2
C#CCC(C)OC(=O)COC(C)=O + C → C#CCCOC(=O)COC(C)=O + CC: exchange of groups with methane | 7.1